# Calculated bond dissociation enthalpy by substituent (gas phase, 298.15 K, ±0.5 kcal/mol)

substituent,molecule,product,bond dissociation enthalpy (kcal/mol)
isopropyl,CC(=O)ON1CCC(C(C)C)CC1,CC(=O)ON1C[CH]C(C(C)C)CC1 + [H],99.3
benzyl,CC(=O)ON1CCC(Cc2ccccc2)CC1,CC(=O)ON1C[CH]C(Cc2ccccc2)CC1 + [H],99.3
cyclopropyl,CC(=O)ON1CCC(C2CC2)CC1,CC(=O)ON1C[CH]C(C2CC2)CC1 + [H],100.0
methylthio,CSC1CCN(OC(C)=O)CC1,CSC1[CH]CN(OC(C)=O)CC1 + [H],100.0
formyl,CC(=O)ON1CCC(C=O)CC1,CC(=O)ON1C[CH]C(C=O)CC1 + [H],100.4
ethynyl,C#CC1CCN(OC(C)=O)CC1,C#CC1[CH]CN(OC(C)=O)CC1 + [H],100.8
carboxy,CC(=O)ON1CCC(C(=O)O)CC1,CC(=O)ON1C[CH]C(C(=O)O)CC1 + [H],101.2
amino,CC(=O)ON1CCC(N)CC1,CC(=O)ON1C[CH]C(N)CC1 + [H],101.3
methoxy,COC1CCN(OC(C)=O)CC1,COC1[CH]CN(OC(C)=O)CC1 + [H],101.4
fluoro,CC(=O)ON1CCC(F)CC1,CC(=O)ON1C[CH]C(F)CC1 + [H],101.8
methylsulfonyl,CC(=O)ON1CCC(S(C)(=O)=O)CC1,CC(=O)ON1C[CH]C(S(C)(=O)=O)CC1 + [H],101.8
cyano,CC(=O)ON1CCC(C#N)CC1,CC(=O)ON1C[CH]C(C#N)CC1 + [H],102.0

substituent,molecule,product,bond dissociation enthalpy (kcal/mol)
methyl,Cc1ccc2ccc(C(F)(F)F)cc2n1,Cc1ccc2c[c]c(C(F)(F)F)cc2n1 + [H],114.5
ethyl,CCc1ccc2ccc(C(F)(F)F)cc2n1,CCc1ccc2c[c]c(C(F)(F)F)cc2n1 + [H],114.5
acetyl,CC(=O)c1ccc2ccc(C(F)(F)F)cc2n1,CC(=O)c1ccc2c[c]c(C(F)(F)F)cc2n1 + [H],114.6
ethynyl,C#Cc1ccc2ccc(C(F)(F)F)cc2n1,C#Cc1ccc2c[c]c(C(F)(F)F)cc2n1 + [H],114.6
methylthio,CSc1ccc2ccc(C(F)(F)F)cc2n1,CSc1ccc2c[c]c(C(F)(F)F)cc2n1 + [H],114.6
acetoxy,CC(=O)Oc1ccc2ccc(C(F)(F)F)cc2n1,CC(=O)Oc1ccc2c[c]c(C(F)(F)F)cc2n1 + [H],114.6
carbamoyl,NC(=O)c1ccc2ccc(C(F)(F)F)cc2n1,NC(=O)c1ccc2c[c]c(C(F)(F)F)cc2n1 + [H],114.6
hydroxymethyl,OCc1ccc2ccc(C(F)(F)F)cc2n1,OCc1ccc2c[c]c(C(F)(F)F)cc2n1 + [H],114.7
trifluoromethyl,FC(F)(F)c1ccc2ccc(C(F)(F)F)nc2c1,FC(F)(F)c1[c]cc2ccc(C(F)(F)F)nc2c1 + [H],114.7
mercapto,FC(F)(F)c1ccc2ccc(S)nc2c1,FC(F)(F)c1[c]cc2ccc(S)nc2c1 + [H],114.7
amino,Nc1ccc2ccc(C(F)(F)F)cc2n1,Nc1ccc2c[c]c(C(F)(F)F)cc2n1 + [H],114.7
chloro,FC(F)(F)c1ccc2ccc(Cl)nc2c1,FC(F)(F)c1[c]cc2ccc(Cl)nc2c1 + [H],114.7

substituent,molecule,product,bond dissociation enthalpy (kcal/mol)
4-methoxyphenyl,C#CCC=C=Cc1ccc(OC)cc1,C#CC[C]=C=Cc1ccc(OC)cc1 + [H],83.6
cyano,C#CCC=C=CC#N,C#CC[C]=C=CC#N + [H],86.8
formyl,C#CCC=C=CC=O,C#CC[C]=C=CC=O + [H],87.4
phenoxy,C#CCC=C=COc1ccccc1,C#CC[C]=C=COc1ccccc1 + [H],87.6
methyl,C#CCC=C=CC,C#CC[C]=C=CC + [H],89.8
H,C#CCC=C=C,C#CC[C]=C=C + [H],90.2
difluoromethyl,C#CCC=C=CC(F)F,C#CC[C]=C=CC(F)F + [H],90.6